**Calculated conformers of COc1ccc([C@H](O)[C@@H](O)C=O)cc1 (isolated molecules, atoms numbered as in the SMILES, hydrogens last, ±0.1 kcal/mol)**

| conformer | shape | ΔE (kcal/mol) |
| --- | --- | --- |
| 1 | C1-O2-C3-C4 -179°; C5-C6-C7-O8 45°; C6-C7-O8-H21 -169°; C6-C7-C9-O10 174°; C7-C9-O10-H23 116°; hydrogen bond O8-H···O10 2.20 Å; hydrogen bond O10-H···O12 2.03 Å | 0.00 |
| 2 | C1-O2-C3-C4 -1°; C5-C6-C7-O8 -156°; C6-C7-O8-H21 55°; C6-C7-C9-O10 -68°; C7-C9-O10-H23 122°; hydrogen bond O10-H···O12 2.03 Å | 1.16 |
| 3 | C1-O2-C3-C4 179°; C5-C6-C7-O8 -61°; C6-C7-O8-H21 -65°; C6-C7-C9-O10 67°; C7-C9-O10-H23 127°; hydrogen bond O10-H···O12 2.01 Å | 1.34 |
| 4 | C1-O2-C3-C4 0°; C5-C6-C7-O8 -78°; C6-C7-O8-H21 -70°; C6-C7-C9-O10 72°; C7-C9-O10-H23 126°; hydrogen bond O10-H···O12 2.01 Å | 1.62 |